# Electron affinities of radicals, computed (isolated molecules, 298.15 K, machine-learned potential, ±2 kJ/mol)

radical	anion	electron affinity (kJ/mol)
CSC[N]C(=O)NCO	CSC[N-]C(=O)NCO	289
CSCNC(=O)[N]CO	CSCNC(=O)[N-]CO	290
CSCNC(=O)NC[O]	CSCNC(=O)NC[O-]	292